**Geometry (computed, gas phase, Å, at the energy minimum)**

15
C5H6N2O2
O -1.9256 2.1185 2.0412
H -3.2218 0.5780 1.8400
H 3.1690 -0.4491 -1.7397
C -0.0727 0.4976 0.2971
O 1.3149 -0.9845 -1.1579
C 2.3739 -0.0325 -1.1329
H -0.8939 -2.3492 -0.8435
C 0.2446 -0.6114 -0.4495
N -1.8263 -0.9681 0.3415
H 2.0402 0.9159 -1.5532
N -0.8157 -1.4531 -0.3988
H 2.7219 0.1192 -0.1115
H 0.5132 1.3758 0.4907
C -1.3779 0.2119 0.7629
C -2.2437 1.0309 1.6136

Structure: COc1cc(C=O)n[nH]1

46
C14H27NO3S
H -0.1169 0.0965 2.7128
H 3.4159 4.8189 3.0120
C 0.0122 1.1477 2.4568
C -2.5466 -0.9890 -3.0466
H 1.2722 3.7061 3.0990
H -1.4607 -0.5341 0.9312
H 3.7038 4.1713 1.3054
H 0.0350 2.1888 -1.0862
C -0.3459 1.2274 -0.7436
H 0.3726 3.2410 0.7788
O 0.5541 -2.5596 -2.1738
C 1.1081 1.3075 1.4042
C 1.8839 3.6134 2.2081
H 2.6692 1.1614 2.9049
O -1.5855 -3.7621 -2.5150
H -1.1321 1.1042 -2.7305
H 0.4560 -3.7718 0.3341
H -0.8887 -2.1514 1.2109
N 0.5135 -0.8700 0.3517
H 0.9900 -1.4129 -0.3529
H -2.5118 -2.2578 -0.5266
H -3.2701 -2.7589 -2.8726
H 1.6593 0.5861 -0.5176
H -1.1598 -4.5436 0.1582
H -0.9453 1.5481 2.1185
C -0.7727 0.4106 -1.9664
H 2.0040 2.8808 0.2243
H -1.2242 1.4543 -0.1319
H -1.7901 -1.4171 -3.7100
H 2.2909 -0.3632 2.0841
H 0.0876 -0.1057 -2.3971
H -2.9292 -0.0869 -3.5240
C 0.7499 0.5564 0.0923
H 3.2318 0.8880 1.2588
O -3.6397 -1.8697 -2.8896
C 1.3266 2.8011 1.0803
C 2.4043 0.7106 1.9493
C 3.0624 4.2338 2.1752
H 0.1980 -5.0592 -0.8763
S -0.6754 -3.0761 -1.6325
C -1.5731 -1.7647 -0.7963
H -2.6923 -0.0455 -1.1587
C -0.8566 -1.3278 0.4934
C -1.9132 -0.5790 -1.7159
C -0.2560 -4.2212 -0.3520
H 0.2846 1.6732 3.3719

Structure: C=CCC(C)(C)[C@@H]1CC[C@@H](CO)[C@@H](S(C)(=O)=O)CN1